**Computed interaction energies (gas phase, molecules kept rigid in the shapes that they have in contact, zero with the same shapes far apart, ±0.004 eV)**

**C#CC=C=O and FC(F)F (fluoroform), C···C**

distance (Å)	interaction energy (eV)
3.06	-0.050
3.26	-0.117
3.46	-0.132
3.66	-0.123
3.86	-0.107
4.16	-0.080
4.46	-0.058
4.96	-0.033
5.46	-0.019
6.46	-0.007
7.46	-0.003
9.46	-0.001

**O=[N+]([O-])CS and F (hydrogen fluoride), O···H**

distance (Å)	interaction energy (eV)
1.32	-0.048
1.52	-0.344
1.72	-0.405
1.92	-0.375
2.12	-0.314
2.42	-0.220
2.72	-0.143
3.22	-0.061
3.72	-0.020
4.72	0.006
5.72	0.009
7.72	0.005

**C[C@@H](O)C(F)F and c1ccoc1 (furan), H···O**

distance (Å)	interaction energy (eV)
1.57	-0.051
1.77	-0.207
1.97	-0.240
2.17	-0.223
2.37	-0.191
2.67	-0.141
2.97	-0.102
3.47	-0.059
3.97	-0.035
4.97	-0.014
5.97	-0.007
7.97	-0.002

**OCCC(F)F and O=c1cc[nH]c(=O)[nH]1 (uracil), H···O**

distance (Å)	interaction energy (eV)
1.47	-0.191
1.67	-0.443
1.87	-0.499
2.07	-0.468
2.27	-0.404
2.57	-0.301
2.87	-0.215
3.37	-0.119
3.87	-0.067
4.87	-0.023
5.87	-0.009
7.87	-0.001

**C=C[C@@H](C)Cl and C=C (ethylene), Cl···C**

distance (Å)	interaction energy (eV)
3.35	-0.068
3.55	-0.112
3.75	-0.122
3.95	-0.116
4.15	-0.103
4.45	-0.081
4.75	-0.061
5.25	-0.037
5.75	-0.023
6.75	-0.009
7.75	-0.004
9.75	-0.001

**F[C@@H]1CSCS1 and C=C (ethylene), S···C**

distance (Å)	interaction energy (eV)
3.48	-0.064
3.68	-0.115
3.88	-0.126
4.08	-0.119
4.28	-0.104
4.58	-0.079
4.88	-0.058
5.38	-0.034
5.88	-0.021
6.88	-0.008
7.88	-0.004
9.88	-0.001